Calculated reaction enthalpies from bond strengths (gas phase, 298.15 K, bond dissociation enthalpies in kJ/mol, ±2 kJ/mol)

O=C(O)CC(=O)NCF + hydrogen, [H][H] -> O=CCC(=O)NCF + water, O
Broken: C-O in O=C(O)CC(=O)NCF 462.7, H-H in hydrogen, [H][H] 435.4
Formed: C-H in O=CCC(=O)NCF 378.7, O-H in water, O 496.4
ΔH = 898.1 - 875.1 = 23.0 kJ/mol